# Computed acidities (isolated molecules, 298.15 K, from a machine-learned potential, ±0.02 eV)

## C=CCOB(O)O

| ion formed | atom | deprotonation enthalpy (eV) |
| --- | --- | --- |
| C=CCOB([O-])O | O | 15.446 |

## CC#CCOB(O)O

| ion formed | atom | deprotonation enthalpy (eV) |
| --- | --- | --- |
| CC#CCOB([O-])O | O | 15.444 |

## CC(=O)CCOB(O)O

| ion formed | atom | deprotonation enthalpy (eV) |
| --- | --- | --- |
| CC(=O)[CH-]COB(O)O | C | 14.924 |
| [CH2-]C(=O)CCOB(O)O | C | 15.080 |
| CC(=O)CCOB([O-])O | O | 15.213 |